Calculated bond lengths and angles (gas phase, atoms numbered as in the SMILES, hydrogens last)

**C#Cc1cc(CCO)c(F)c(SC)c1**

| bond | length (Å) |
| --- | --- |
| C1#C2 | 1.207 |
| C2-C3 | 1.430 |
| C3:C4 | 1.398 |
| C4:C5 | 1.392 |
| C5-C6 | 1.502 |
| C6-C7 | 1.527 |
| C7-O8 | 1.416 |
| C5:C9 | 1.390 |
| C9-F10 | 1.343 |
| C9:C11 | 1.392 |
| C11-S12 | 1.762 |
| S12-C13 | 1.807 |
| C11:C14 | 1.393 |
| C14:C3 | 1.396 |

| angle | value (degrees) |
| --- | --- |
| C1-C2-C3 | 179.9 |
| C2-C3-C4 | 120.3 |
| C2-C3-C14 | 120.2 |
| C4-C3-C14 | 119.5 |
| C3-C4-C5 | 121.2 |
| C4-C5-C6 | 121.8 |
| C4-C5-C9 | 117.3 |
| C6-C5-C9 | 120.7 |
| C5-C6-C7 | 111.5 |
| C6-C7-O8 | 112.2 |
| C5-C9-F10 | 117.7 |
| C5-C9-C11 | 123.4 |
| F10-C9-C11 | 118.8 |
| C9-C11-S12 | 122.5 |

**C#Cc1cc(CCO)c(S(N)(=O)=O)cc1N(C)C**

| bond | length (Å) |
| --- | --- |
| C1#C2 | 1.208 |
| C2-C3 | 1.429 |
| C3:C4 | 1.394 |
| C4:C5 | 1.393 |
| C5-C6 | 1.511 |
| C6-C7 | 1.516 |
| C7-O8 | 1.428 |
| C5:C9 | 1.400 |
| C9-S10 | 1.782 |
| S10-N11 | 1.630 |
| S10=O12 | 1.426 |
| S10=O13 | 1.427 |
| C9:C14 | 1.393 |
| C14:C15 | 1.395 |
| C15-N16 | 1.402 |
| N16-C17 | 1.458 |
| N16-C18 | 1.450 |
| C15:C3 | 1.412 |

| angle | value (degrees) |
| --- | --- |
| C1-C2-C3 | 177.8 |
| C2-C3-C4 | 118.3 |
| C2-C3-C15 | 121.9 |
| C4-C3-C15 | 119.7 |
| C3-C4-C5 | 123.3 |
| C4-C5-C6 | 117.7 |
| C4-C5-C9 | 116.3 |
| C6-C5-C9 | 126.0 |
| C5-C6-C7 | 113.2 |
| C6-C7-O8 | 108.3 |
| C5-C9-S10 | 122.9 |
| C5-C9-C14 | 121.5 |
| S10-C9-C14 | 115.5 |
| C9-S10-N11 | 106.3 |

**C#Cc1cc(CCO)c2c(c1)OC[C@@H](Cl)C2**

| bond | length (Å) |
| --- | --- |
| C1#C2 | 1.207 |
| C2-C3 | 1.431 |
| C3:C4 | 1.401 |
| C4:C5 | 1.390 |
| C5-C6 | 1.506 |
| C6-C7 | 1.528 |
| C7-O8 | 1.414 |
| C5:C9 | 1.406 |
| C9:C10 | 1.397 |
| C10:C11 | 1.391 |
| C10-O12 | 1.367 |
| O12-C13 | 1.420 |
| C13-C14 | 1.512 |
| C14-Cl15 | 1.783 |
| C14-C16 | 1.514 |
| C11:C3 | 1.389 |
| C16-C9 | 1.512 |

| angle | value (degrees) |
| --- | --- |
| C1-C2-C3 | 179.6 |
| C2-C3-C4 | 120.3 |
| C2-C3-C11 | 120.3 |
| C4-C3-C11 | 119.5 |
| C3-C4-C5 | 120.9 |
| C4-C5-C6 | 119.0 |
| C4-C5-C9 | 120.0 |
| C6-C5-C9 | 120.9 |
| C5-C6-C7 | 111.8 |
| C6-C7-O8 | 112.4 |
| C5-C9-C10 | 118.5 |
| C5-C9-C16 | 121.3 |
| C10-C9-C16 | 120.2 |
| C9-C10-C11 | 121.6 |

**C#Cc1cc(CN)c(O)c([C@@H](N)N(C)c2cccn2C=C)c1**

| bond | length (Å) |
| --- | --- |
| C1#C2 | 1.208 |
| C2-C3 | 1.430 |
| C3:C4 | 1.402 |
| C4:C5 | 1.383 |
| C5-C6 | 1.507 |
| C6-N7 | 1.459 |
| C5:C8 | 1.405 |
| C8-O9 | 1.354 |
| C8:C10 | 1.400 |
| C10-C11 | 1.511 |
| C11-N12 | 1.476 |
| C11-N13 | 1.466 |
| N13-C14 | 1.459 |
| N13-C15 | 1.404 |
| C15:C16 | 1.375 |
| C16:C17 | 1.426 |
| C17:C18 | 1.368 |
| C18:N19 | 1.379 |
| N19-C20 | 1.400 |
| C20=C21 | 1.332 |
| C10:C22 | 1.393 |
| C22:C3 | 1.391 |
| N19:C15 | 1.384 |

| angle | value (degrees) |
| --- | --- |
| C1-C2-C3 | 179.9 |
| C2-C3-C4 | 120.6 |
| C2-C3-C22 | 120.5 |
| C4-C3-C22 | 118.9 |
| C3-C4-C5 | 121.1 |
| C4-C5-C6 | 122.6 |
| C4-C5-C8 | 119.2 |
| C6-C5-C8 | 118.1 |
| C5-C6-N7 | 111.9 |
| C5-C8-O9 | 116.6 |
| C5-C8-C10 | 120.6 |
| O9-C8-C10 | 122.8 |
| C8-C10-C11 | 123.3 |
| C8-C10-C22 | 118.8 |

**C#Cc1cc(CO)ccc1C(=O)OCF**

| bond | length (Å) |
| --- | --- |
| C1#C2 | 1.206 |
| C2-C3 | 1.430 |
| C3:C4 | 1.400 |
| C4:C5 | 1.389 |
| C5-C6 | 1.508 |
| C6-O7 | 1.414 |
| C5:C8 | 1.393 |
| C8:C9 | 1.386 |
| C9:C10 | 1.396 |
| C10-C11 | 1.484 |
| C11=O12 | 1.198 |
| C11-O13 | 1.370 |
| O13-C14 | 1.397 |
| C14-F15 | 1.366 |
| C10:C3 | 1.408 |

| angle | value (degrees) |
| --- | --- |
| C1-C2-C3 | 174.3 |
| C2-C3-C4 | 117.2 |
| C2-C3-C10 | 123.8 |
| C4-C3-C10 | 119.0 |
| C3-C4-C5 | 121.4 |
| C4-C5-C6 | 120.6 |
| C4-C5-C8 | 119.1 |
| C6-C5-C8 | 120.3 |
| C5-C6-O7 | 113.6 |
| C5-C8-C9 | 120.4 |
| C8-C9-C10 | 120.9 |
| C9-C10-C11 | 120.0 |
| C9-C10-C3 | 119.3 |
| C11-C10-C3 | 120.7 |

**C#Cc1cc(COC)c(/C=N/O)c2nc(NO)c(O)c(SCF)c12**

| bond | length (Å) |
| --- | --- |
| C1#C2 | 1.208 |
| C2-C3 | 1.433 |
| C3:C4 | 1.388 |
| C4:C5 | 1.396 |
| C5-C6 | 1.505 |
| C6-O7 | 1.409 |
| O7-C8 | 1.409 |
| C5:C9 | 1.392 |
| C9-C10 | 1.464 |
| C10=N11 | 1.279 |
| N11-O12 | 1.400 |
| C9:C13 | 1.424 |
| C13:N14 | 1.371 |
| N14:C15 | 1.301 |
| C15-N16 | 1.369 |
| N16-O17 | 1.403 |
| C15:C18 | 1.428 |
| C18-O19 | 1.345 |
| C18:C20 | 1.368 |
| C20-S21 | 1.769 |
| S21-C22 | 1.792 |
| C22-F23 | 1.379 |
| C20:C24 | 1.442 |
| C24:C3 | 1.421 |
| C24:C13 | 1.421 |

| angle | value (degrees) |
| --- | --- |
| C1-C2-C3 | 171.6 |
| C2-C3-C4 | 114.8 |
| C2-C3-C24 | 125.3 |
| C4-C3-C24 | 119.8 |
| C3-C4-C5 | 122.8 |
| C4-C5-C6 | 118.6 |
| C4-C5-C9 | 118.9 |
| C6-C5-C9 | 122.5 |
| C5-C6-O7 | 109.6 |
| C6-O7-C8 | 110.8 |
| C5-C9-C10 | 123.6 |
| C5-C9-C13 | 119.5 |
| C10-C9-C13 | 116.9 |
| C9-C10-N11 | 121.5 |